**Bond dissociation enthalpies, calculated (gas phase, 298.15 K, from a machine-learned potential, ±0.5 kcal/mol)**

CC#CCC(=O)C(O)F

| bond | radicals formed | bond dissociation enthalpy (kcal/mol) |
| --- | --- | --- |
| C-C | methyl radical ([CH3]) + [C]#CCC(=O)C(O)F | 126.9 |
| C-C | [C]#CC + [CH2]C(=O)C(O)F | 116.8 |
| O-H | CC#CCC(=O)C([O])F + hydrogen atom ([H]) | 104.1 |
| C-F | CC#CCC(=O)[CH]O + fluorine atom ([F]) | 98.3 |
| C-O | CC#CCC(=O)[CH]F + hydroxyl radical ([OH]) | 95.9 |
| C-H | [CH2]C#CCC(=O)C(O)F + hydrogen atom ([H]) | 91.6 |
| C-H | CC#CCC(=O)[C](O)F + hydrogen atom ([H]) | 86.1 |
| C-C | CC#CC[C]=O + O[CH]F | 83.5 |
| C-H | CC#C[CH]C(=O)C(O)F + hydrogen atom ([H]) | 82.1 |
| C-C | [CH2]C#CC + O=[C]C(O)F | 75.3 |

NCC1CCCSC1

| bond | radicals formed | bond dissociation enthalpy (kcal/mol) |
| --- | --- | --- |
| N-H | [NH]CC1CCCSC1 + hydrogen atom ([H]) | 99.5 |
| C-H | NCC1[CH]CCSC1 + hydrogen atom ([H]) | 99.2 |
| C-H | NCC1C[CH]CSC1 + hydrogen atom ([H]) | 98.1 |
| C-H | NC[C]1CCCSC1 + hydrogen atom ([H]) | 96.9 |
| C-H | NCC1[CH]SCCC1 + hydrogen atom ([H]) | 93.5 |
| C-H | NCC1CC[CH]SC1 + hydrogen atom ([H]) | 93.2 |
| C-H | N[CH]C1CCCSC1 + hydrogen atom ([H]) | 91.8 |
| C-N | amino radical ([NH2]) + [CH2]C1CCCSC1 | 86.0 |
| C-C | [CH2]N + [CH]1CCCSC1 | 80.9 |